Enthalpies of isomers, calculated (isolated molecules, 298.15 K, ±0.2 kcal/mol):

C6H10N2O3:

isomer	enthalpy above the lowest of these (kcal/mol)
N#CC[C@@H](O)[C@@H](O)CC(N)=O	0.8
N#CC[C@@H](O)[C@H](O)CC(N)=O	0.0

C6H9NO3:

isomer	enthalpy above the lowest of these (kcal/mol)
C=CCCO/C=C\[N+](=O)[O-]	4.5
C=CCCO/C=C/[N+](=O)[O-]	0.0

C5H8FN:

isomer	enthalpy above the lowest of these (kcal/mol)
NC/C=C\C=C\F	1.9
NC/C=C\C=C/F	1.6
NC/C=C/C=C/F	0.5
NC/C=C/C=C\F	0.0